A distorted molecule: calculated positions (nm) and forces (kJ/mol/nm, ±9); atoms in the order of the SMILES, hydrogens last

CS/C(=C/CC#N)C1CC1

Energy above the relaxed shape: 91.4 kJ/mol

21
positions, forces
C 0.2051 0.1911 0.1251 3 -23 -55
S 0.0801 0.0851 0.2001 -59 26 -18
C -0.0153 0.0405 0.0582 -66 -103 -308
C -0.1485 0.0377 0.0717 26 657 2218
C -0.2538 -0.0060 -0.0164 3392 -1208 -6109
C -0.3079 -0.1355 0.0010 -940 -711 1177
N -0.3573 -0.2356 0.0309 42 -326 -225
C 0.0565 0.0013 -0.0667 -37 19 -12
C 0.1709 -0.0960 -0.0603 9 -28 24
C 0.0411 -0.1382 -0.1224 9 -23 -12
H 0.1598 0.2795 0.0809 -2 -6 9
H 0.2622 0.1365 0.0504 -9 11 16
H 0.2714 0.2214 0.2057 7 0 19
H -0.1929 0.0691 0.1653 483 214 416
H -0.1920 -0.0227 -0.1301 -1536 388 2632
H -0.3221 0.0653 -0.0505 -1298 1095 232
H 0.0666 0.0806 -0.1398 -7 -3 6
H 0.1947 -0.1359 0.0372 0 7 -17
H 0.2553 -0.0789 -0.1254 -7 3 0
H 0.0371 -0.1495 -0.2297 -7 1 8
H -0.0206 -0.2071 -0.0666 -1 14 -2

Bond to hydrogen, length, relaxed length, force on H away from its neighbour:
C1–H11 0.1087 0.1087 -8
C1–H12 0.1087 0.1087 -21
C1–H13 0.1087 0.1087 18
C4–H14 0.1083 0.1083 224
C5–H15 0.1305 0.1087 -3071
C5–H16 0.1045 0.1090 1520
C8–H17 0.1083 0.1083 -7
C9–H18 0.1080 0.1080 -18
C9–H19 0.1080 0.1080 -5
C10–H20 0.1080 0.1080 -8
C10–H21 0.1080 0.1080 -9